Calculated forces (±0.009 eV/Å), one bond to hydrogen stretched or pressed. Atoms in the order of the SMILES, hydrogens last

molecule,bond,relaxed length (Å),length (Å),"force on H, away from its neighbour (eV/Å)",energy above the relaxed shape (eV)
CC(C)(C)C[N+](=O)[O-],C3–H12,1.089,1.198,-2.671,0.162
OCC=C=CCCCO,C3–H13,1.085,0.998,3.771,0.148
CO[C@@H](c1ccccc1)C(F)(F)F,C3–H17,1.098,1.011,3.511,0.140
C=C[C@@H](F)OC/C=C/[C@@H]1CO1,C3–H15,1.096,1.009,3.555,0.141
COOCC(=O)O,C1–H8,1.090,1.417,-4.412,0.983
O=C(O)CC(Cl)CC(=O)O,C5–H14,1.086,0.956,6.478,0.370